Tautomeric equilibria (computed, gas phase, 298.15 K, ±0.4 kcal/mol):

tautomer A: tautomer B | ΔH (A to B) (kcal/mol) | ΔG (A to B) (kcal/mol)
C=CCCC(C)C(C)=O: C=CCCC(C)C(=C)O | 12.8 | 13.3
C=CCCC(C)C(C)=O: C=CCCC(C)=C(C)O | 11.7 | 10.9
C=CCCC(C)C=O: C=CCCC(C)=CO | 7.5 | 7.3